Computed tautomeric equilibria (gas phase, 298.15 K, ±0.4 kcal/mol)

{"tautomer_a": "NC1=NC(C(F)(F)F)=CC1", "tautomer_b": "Nc1ccc(C(F)(F)F)[nH]1", "delta_h_a_to_b_kcal_per_mol": -4.2, "delta_g_a_to_b_kcal_per_mol": -4.7, "b_at_equilibrium": ">99"}
{"tautomer_a": "N=C1CC=C(C(F)(F)F)N1", "tautomer_b": "Nc1ccc(C(F)(F)F)[nH]1", "delta_h_a_to_b_kcal_per_mol": -8.3, "delta_g_a_to_b_kcal_per_mol": -8.8, "b_at_equilibrium": ">99"}
{"tautomer_a": "N=C1CC=C(O)N1", "tautomer_b": "Nc1ccc(O)[nH]1", "delta_h_a_to_b_kcal_per_mol": -2.3, "delta_g_a_to_b_kcal_per_mol": -3.1, "b_at_equilibrium": ">99"}
{"tautomer_a": "NC1=NC(O)=CC1", "tautomer_b": "Nc1ccc(O)[nH]1", "delta_h_a_to_b_kcal_per_mol": 3.2, "delta_g_a_to_b_kcal_per_mol": 2.1, "b_at_equilibrium": 3}
{"tautomer_a": "N=C1CCC(O)=N1", "tautomer_b": "Nc1ccc(O)[nH]1", "delta_h_a_to_b_kcal_per_mol": 10.2, "delta_g_a_to_b_kcal_per_mol": 9.3, "b_at_equilibrium": "<1"}
{"tautomer_a": "NC1=NC(=O)CC1", "tautomer_b": "Nc1ccc(O)[nH]1", "delta_h_a_to_b_kcal_per_mol": 21.0, "delta_g_a_to_b_kcal_per_mol": 20.8, "b_at_equilibrium": "<1"}
{"tautomer_a": "O=[N+]([O-])c1ccc(C=C(O)O)[nH]1", "tautomer_b": "O=C(O)Cc1ccc([N+](=O)[O-])[nH]1", "delta_h_a_to_b_kcal_per_mol": -19.5, "delta_g_a_to_b_kcal_per_mol": -19.3, "b_at_equilibrium": ">99"}
{"tautomer_a": "OC(O)=C1C=CC(Br)=N1", "tautomer_b": "O=C(O)c1ccc(Br)[nH]1", "delta_h_a_to_b_kcal_per_mol": -22.2, "delta_g_a_to_b_kcal_per_mol": -22.4, "b_at_equilibrium": ">99"}
{"tautomer_a": "O=C(O)C1C=CC(Br)=N1", "tautomer_b": "O=C(O)c1ccc(Br)[nH]1", "delta_h_a_to_b_kcal_per_mol": -18.2, "delta_g_a_to_b_kcal_per_mol": -18.1, "b_at_equilibrium": ">99"}